# Calculated conformers (gas phase, atoms numbered as in the SMILES, hydrogens last, ±0.1 kcal/mol)

## C=C(n1cnnn1)[P@@](C)[C@@](N)(/C=N\O)C(C)(C)C

conformer: shape | ΔE (kcal/mol)
- 1: C1-C2-N3-C4 -39°; C1-C2-P8-C9 145°; C2-P8-C10-N11 -80°; P8-C10-N11-H25 -73°; P8-C10-C12-N13 -149°; hydrogen bond N11-H···N7 2.07 Å; hydrogen bond O14-H···N11 1.78 Å | 0.00
- 2: C1-C2-N3-C4 -38°; C1-C2-P8-C9 140°; C2-P8-C10-N11 -89°; P8-C10-N11-H25 180°; P8-C10-C12-N13 -145°; hydrogen bond N11-H···O14 2.23 Å; hydrogen bond N11-H···N7 2.15 Å | 0.56
- 3: C1-C2-N3-C4 -57°; C1-C2-P8-C9 2°; C2-P8-C10-N11 -125°; P8-C10-N11-H25 -53°; P8-C10-C12-N13 -77°; hydrogen bond N11-H···O14 2.06 Å | 1.01
- 4: C1-C2-N3-C4 148°; C1-C2-P8-C9 -31°; C2-P8-C10-N11 -159°; P8-C10-N11-H25 -167°; P8-C10-C12-N13 -91°; hydrogen bond O14-H···N11 1.78 Å | 1.33
- 5: C1-C2-N3-C4 -30°; C1-C2-P8-C9 -7°; C2-P8-C10-N11 -167°; P8-C10-N11-H25 157°; P8-C10-C12-N13 -134°; hydrogen bond N11-H···O14 1.99 Å | 3.29

## C=C(n1cnnn1)[P@@](C)[C@](N)(/C=N/O)C(C)(C)C

- 1: C1-C2-N3-C4 -178°; C1-C2-P8-C9 -20°; C2-P8-C10-N11 45°; P8-C10-N11-H25 159°; P8-C10-C12-N13 103° | 0.00
- 2: C1-C2-N3-C4 146°; C1-C2-P8-C9 -28°; C2-P8-C10-N11 -42°; P8-C10-N11-H25 88°; P8-C10-C12-N13 128° | 0.11
- 3: C1-C2-N3-C4 158°; C1-C2-P8-C9 -12°; C2-P8-C10-N11 70°; P8-C10-N11-H25 91°; P8-C10-C12-N13 121° | 2.21
- 4: C1-C2-N3-C4 -39°; C1-C2-P8-C9 -24°; C2-P8-C10-N11 -40°; P8-C10-N11-H25 -150°; P8-C10-C12-N13 130° | 2.50

## C=C(n1cnnn1)[P@@](C)[C@](N)(/C=N\O)C(C)(C)C

- 1: C1-C2-N3-C4 -40°; C1-C2-P8-C9 136°; C2-P8-C10-N11 -69°; P8-C10-N11-H25 175°; P8-C10-C12-N13 96°; hydrogen bond N11-H···N7 2.05 Å; hydrogen bond O14-H···N11 1.74 Å | 0.00
- 2: C1-C2-N3-C4 -178°; C1-C2-P8-C9 -16°; C2-P8-C10-N11 47°; P8-C10-N11-H25 160°; P8-C10-C12-N13 98°; hydrogen bond N11-H···O14 2.02 Å | 0.19
- 3: C1-C2-N3-C4 42°; C1-C2-P8-C9 129°; C2-P8-C10-N11 39°; P8-C10-N11-H25 -81°; P8-C10-C12-N13 100°; hydrogen bond N11-H···O14 1.98 Å | 0.56
- 4: C1-C2-N3-C4 143°; C1-C2-P8-C9 -23°; C2-P8-C10-N11 -37°; P8-C10-N11-H25 -44°; P8-C10-C12-N13 144°; hydrogen bond O14-H···N11 1.80 Å | 1.07
- 5: C1-C2-N3-C4 55°; C1-C2-P8-C9 122°; C2-P8-C10-N11 -36°; P8-C10-N11-H25 -168°; P8-C10-C12-N13 144°; hydrogen bond N11-H···O14 2.15 Å | 1.23

## C=C(n1ncnn1)S(N)(=O)=O

- 1: C1-C2-N3-N4 -21°; C1-C2-S8-N9 -121°; C2-S8-N9-H15 72° | 0.00
- 2: C1-C2-N3-N4 -151°; C1-C2-S8-N9 119°; C2-S8-N9-H15 -72° | 0.15
- 3: C1-C2-N3-N4 12°; C1-C2-S8-N9 120°; C2-S8-N9-H15 -132° | 1.14
- 4: C1-C2-N3-N4 -180°; C1-C2-S8-N9 0°; C2-S8-N9-H15 -115° | 5.37
- 5: C1-C2-N3-N4 0°; C1-C2-S8-N9 0°; C2-S8-N9-H15 -114° | 5.47

## C=CC#C[C@@]1(S)OCCCC[C@@H]1CN

- 1: C4-C5-S6-H18 64°; C11-C12-C13-N14 69°; C12-C13-N14-H30 73° | 0.00
- 2: C4-C5-S6-H18 61°; C11-C12-C13-N14 173°; C12-C13-N14-H30 67° | 0.75
- 3: C4-C5-S6-H18 -49°; C11-C12-C13-N14 71°; C12-C13-N14-H30 57° | 1.26
- 4: C4-C5-S6-H18 60°; C11-C12-C13-N14 -49°; C12-C13-N14-H30 49° | 1.73
- 5: C4-C5-S6-H18 -179°; C11-C12-C13-N14 -44°; C12-C13-N14-H30 162° | 1.76

## C=CC#C[C@@]1(S)OCCCC[C@H]1CN

- 1: C4-C5-S6-H18 51°; C11-C12-C13-N14 -70°; C12-C13-N14-H30 -74° | 0.00
- 2: C4-C5-S6-H18 51°; C11-C12-C13-N14 -72°; C12-C13-N14-H30 -167° | 0.90
- 3: C4-C5-S6-H18 -159°; C11-C12-C13-N14 -74°; C12-C13-N14-H30 -171° | 2.53
- 4: C4-C5-S6-H18 -166°; C11-C12-C13-N14 -72°; C12-C13-N14-H30 -61° | 2.73
- 5: C4-C5-S6-H18 53°; C11-C12-C13-N14 -71°; C12-C13-N14-H30 170° | 3.35